# Electron affinities of radicals, computed (isolated molecules, 298.15 K, ±2 kJ/mol)

radical: anion | electron affinity (kJ/mol)
NC[N]S(=O)(=O)c1cccc(N)c1: NC[N-]S(=O)(=O)c1cccc(N)c1 | 309.6
[NH]c1cccc(S(=O)(=O)NCN)c1: [NH-]c1cccc(S(=O)(=O)NCN)c1 | 218.6
[CH2]C(=O)CC=C(C(C)C)C1CC1: [CH2-]C(=O)CC=C(C(C)C)C1CC1 | 193.2
CC(=O)[CH]C=C(C(C)C)C1CC1: CC(=O)[CH-]C=C(C(C)C)C1CC1 | 171.2
O=C1OCC(F)[C]1OC(F)(F)F: O=C1OCC(F)[C-]1OC(F)(F)F | 280.5
C=CC([N]C=CC=O)N(C)C: C=CC([N-]C=CC=O)N(C)C | 252.7
[O]C(c1ccc2nnsc2c1)c1cnsn1: [O-]C(c1ccc2nnsc2c1)c1cnsn1 | 326.4